Computed proton affinities (gas phase, 298.15 K, machine-learned potential, ±0.02 eV):

**CSN1CC(C(C)=O)CC1=O**

| ion formed | atom | proton affinity (eV) |
| --- | --- | --- |
| CSN1CC(C(C)=O)CC1=[OH+] | O | 9.446 |
| C[SH+]N1CC(C(C)=O)CC1=O | S | 8.806 |
| CSN1CC(C(C)=[OH+])CC1=O | O | 8.609 |

**NCC(CN)C1CC1**

| ion formed | atom | proton affinity (eV) |
| --- | --- | --- |
| NCC(C[NH3+])C1CC1 | N | 10.231 |

**O=Cc1cccc(OCBr)c1**

| ion formed | atom | proton affinity (eV) |
| --- | --- | --- |
| [OH+]=Cc1cccc(OCBr)c1 | O | 8.659 |
| O=Cc1cccc([OH+]CBr)c1 | O | 7.631 |

**O=C(O)CC(O)C(=O)Cc1ccco1**

| ion formed | atom | proton affinity (eV) |
| --- | --- | --- |
| O=C(Cc1ccco1)C(O)CC(O)=[OH+] | O | 9.006 |
| O=C(O)CC(O)C(=[OH+])Cc1ccco1 | O | 8.927 |

**CN=CCC1CC1**

| ion formed | atom | proton affinity (eV) |
| --- | --- | --- |
| C[NH+]=CCC1CC1 | N | 9.917 |

**CC#CCSC(=O)CN(C)C**

| ion formed | atom | proton affinity (eV) |
| --- | --- | --- |
| CC#CCSC(=O)C[NH+](C)C | N | 9.921 |
| CC#CC[SH+]C(=O)CN(C)C | S | 8.632 |

**CC(=O)NC1CC(C(=O)O)CO1**

| ion formed | atom | proton affinity (eV) |
| --- | --- | --- |
| CC(=[OH+])NC1CC(C(=O)O)CO1 | O | 9.599 |

**CSC(O)C(=O)OCN(C)C**

| ion formed | atom | proton affinity (eV) |
| --- | --- | --- |
| CSC(O)C(=O)OC[NH+](C)C | N | 9.587 |